Calculated reaction enthalpies from bond strengths (isolated molecules, 298.15 K, bond dissociation enthalpies in kcal/mol, from a machine-learned potential, ±0.5 kcal/mol):

CC=Cc1ccc(Cl)cc1 + Cl → CC=Cc1ccc(Cl)c(Cl)c1 + [H][H]: ΔH 16.7 kcal/mol
  broken: C-H in CC=Cc1ccc(Cl)cc1 114.2, Cl-H in Cl 103.0
  formed: C-Cl in CC=Cc1ccc(Cl)c(Cl)c1 96.4, H-H in [H][H] 104.1

CC=Cc1ccc(N)cc1 + S → CS + C=Cc1ccc(N)cc1: ΔH 6.8 kcal/mol
  broken: C-C in CC=Cc1ccc(N)cc1 101.2, S-H in S 90.9
  formed: C-S in CS 74.4, C-H in C=Cc1ccc(N)cc1 110.9

CC=Cc1ccco1 + Cl → Clc1ccco1 + C=CC: ΔH 17.6 kcal/mol
  broken: C-C in CC=Cc1ccco1 126.9, Cl-H in Cl 103.0
  formed: C-Cl in Clc1ccco1 101.1, C-H in C=CC 111.2

CCC=CC#N + O → CCC=CO + C#N: ΔH 17.1 kcal/mol
  broken: C-C in CCC=CC#N 133.9, O-H in O 118.6
  formed: C-O in CCC=CO 109.1, C-H in C#N 126.3

CCC=CC=O + ClCl → O=CC=CCCCl + Cl: ΔH -27.6 kcal/mol
  broken: C-H in CCC=CC=O 102.2, Cl-Cl in ClCl 57.8
  formed: C-Cl in O=CC=CCCCl 84.6, H-Cl in Cl 103.0